## Bond dissociation enthalpies (calculated, gas phase, 298.15 K, some bonds left out, ±0.6 kcal/mol)

### C#CC12CCCC1(C(=O)O)c1ocnc1C2

bond	radicals formed	bond dissociation enthalpy (kcal/mol)
C-C	[C]#C + O=C(O)C12CCC[C]1Cc1ncoc12	124.6
C-C	C#CC12CCC[C]1c1ocnc1C2 + O=[C]O	81.0
C-O	C#CC12CCCC1([C]=O)c1ocnc1C2 + hydroxyl radical, [OH]	109.5
C-H	[C]#CC12CCCC1(C(=O)O)c1ocnc1C2 + hydrogen atom, [H]	133.6
C-H	C#CC12[CH]CCC1(C(=O)O)c1ocnc1C2 + hydrogen atom, [H]	98.2
C-H	C#CC12C[CH]CC1(C(=O)O)c1ocnc1C2 + hydrogen atom, [H]	98.4
C-H	C#CC12CC[CH]C1(C(=O)O)c1ocnc1C2 + hydrogen atom, [H]	99.0
O-H	C#CC12CCCC1(C([O])=O)c1ocnc1C2 + hydrogen atom, [H]	109.3
C-H	C#CC12CCCC1(C(=O)O)c1o[c]nc1C2 + hydrogen atom, [H]	118.5
C-H	C#CC12[CH]c3ncoc3C1(C(=O)O)CCC2 + hydrogen atom, [H]	90.0

### CSc1cc(C(F)(F)F)nc(S(C)(=O)=O)n1

bond	radicals formed	bond dissociation enthalpy (kcal/mol)
C-S	methyl radical, [CH3] + CS(=O)(=O)c1nc([S])cc(C(F)(F)F)n1	80.6
C-S	C[S] + CS(=O)(=O)c1n[c]cc(C(F)(F)F)n1	89.1
C-C	CSc1c[c]nc(S(C)(=O)=O)n1 + F[C](F)F	103.8
C-F	CSc1cc([C](F)F)nc(S(C)(=O)=O)n1 + fluorine atom, [F]	117.6
C-S	CSc1cc(C(F)(F)F)n[c]n1 + C[S](=O)=O	74.7
C-S	CSc1cc(C(F)(F)F)nc([S](=O)=O)n1 + methyl radical, [CH3]	75.3
C-H	[CH2]Sc1cc(C(F)(F)F)nc(S(C)(=O)=O)n1 + hydrogen atom, [H]	96.3
C-H	CSc1[c]c(C(F)(F)F)nc(S(C)(=O)=O)n1 + hydrogen atom, [H]	116.6
C-H	[CH2]S(=O)(=O)c1nc(SC)cc(C(F)(F)F)n1 + hydrogen atom, [H]	105.2

### FCC1C=C(OC(F)(F)F)C1

bond	radicals formed	bond dissociation enthalpy (kcal/mol)
C-F	fluorine atom, [F] + [CH2]C1C=C(OC(F)(F)F)C1	112.4
C-C	[CH2]F + FC(F)(F)OC1=C[CH]C1	86.0
C-O	FCC1C=[C]C1 + [O]C(F)(F)F	113.5
C-O	[O]C1=CC(CF)C1 + F[C](F)F	75.0
C-F	FCC1C=C(O[C](F)F)C1 + fluorine atom, [F]	127.7
C-H	F[CH]C1C=C(OC(F)(F)F)C1 + hydrogen atom, [H]	99.4
C-H	FC[C]1C=C(OC(F)(F)F)C1 + hydrogen atom, [H]	93.6
C-H	FCC1[C]=C(OC(F)(F)F)C1 + hydrogen atom, [H]	115.7
C-H	FCC1[CH]C(OC(F)(F)F)=C1 + hydrogen atom, [H]	92.7

### Nc1[nH]ncc1NO

bond	radicals formed	bond dissociation enthalpy (kcal/mol)
C-N	amino radical, [NH2] + ONc1[c][nH]nc1	111.1
C-N	Nc1[c]cn[nH]1 + [NH]O	89.4
N-O	[NH]c1cn[nH]c1N + hydroxyl radical, [OH]	43.6
N-H	[NH]c1[nH]ncc1NO + hydrogen atom, [H]	81.5
N-H	NC1=C(NO)C=N[N]1 + hydrogen atom, [H]	90.2
C-H	Nc1[nH]n[c]c1NO + hydrogen atom, [H]	116.5
N-H	Nc1[nH]ncc1[N]O + hydrogen atom, [H]	71.8
O-H	Nc1[nH]ncc1N[O] + hydrogen atom, [H]	70.4

### CC(Cc1ccco1)OC(=O)CC1CC1

bond	radicals formed	bond dissociation enthalpy (kcal/mol)
C-C	methyl radical, [CH3] + O=C(CC1CC1)O[CH]Cc1ccco1	90.9
C-C	C[CH]OC(=O)CC1CC1 + [CH2]c1ccco1	74.2
C-C	[CH2]C(C)OC(=O)CC1CC1 + [c]1ccco1	113.3
C-O	C[CH]Cc1ccco1 + [O]C(=O)CC1CC1	91.2
C-O	CC([O])Cc1ccco1 + O=[C]CC1CC1	101.0
C-C	CC(Cc1ccco1)O[C]=O + [CH2]C1CC1	89.6
C-C	[CH2]C(=O)OC(C)Cc1ccco1 + [CH]1CC1	95.3
C-H	[CH2]C(Cc1ccco1)OC(=O)CC1CC1 + hydrogen atom, [H]	103.1
C-H	C[C](Cc1ccco1)OC(=O)CC1CC1 + hydrogen atom, [H]	98.5
C-H	CC([CH]c1ccco1)OC(=O)CC1CC1 + hydrogen atom, [H]	86.9
C-H	CC(Cc1[c]cco1)OC(=O)CC1CC1 + hydrogen atom, [H]	119.9
C-H	CC(Cc1c[c]co1)OC(=O)CC1CC1 + hydrogen atom, [H]	119.8
C-H	CC(Cc1cc[c]o1)OC(=O)CC1CC1 + hydrogen atom, [H]	119.8
C-H	CC(Cc1ccco1)OC(=O)[CH]C1CC1 + hydrogen atom, [H]	90.4
C-H	CC(Cc1ccco1)OC(=O)C[C]1CC1 + hydrogen atom, [H]	106.8
C-H	CC(Cc1ccco1)OC(=O)CC1[CH]C1 + hydrogen atom, [H]	108.8

### CC(=O)c1cccc(CCC(C)C)c1

bond	radicals formed	bond dissociation enthalpy (kcal/mol)
C-C	methyl radical, [CH3] + CC(C)CCc1cccc([C]=O)c1	84.9
C-C	acetyl radical, C[C]=O + CC(C)CCc1c[c]ccc1	97.9
C-C	CC(=O)c1c[c]ccc1 + [CH2]CC(C)C	103.3
C-C	[CH2]c1cccc(C(C)=O)c1 + [CH2]C(C)C	77.7
C-C	[CH2]Cc1cccc(C(C)=O)c1 + isopropyl radical, C[CH]C	88.1
C-C	C[CH]CCc1cccc(C(C)=O)c1 + methyl radical, [CH3]	88.4
C-H	[CH2]C(=O)c1cccc(CCC(C)C)c1 + hydrogen atom, [H]	96.6
C-H	CC(=O)c1[c]ccc(CCC(C)C)c1 + hydrogen atom, [H]	112.1
C-H	CC(=O)c1c[c]cc(CCC(C)C)c1 + hydrogen atom, [H]	112.6
C-H	CC(=O)c1cc[c]c(CCC(C)C)c1 + hydrogen atom, [H]	112.6
C-H	CC(=O)c1cccc([CH]CC(C)C)c1 + hydrogen atom, [H]	87.8
C-H	CC(=O)c1cccc(C[CH]C(C)C)c1 + hydrogen atom, [H]	99.4
C-H	C[C](C)CCc1cccc(C(C)=O)c1 + hydrogen atom, [H]	96.9
C-H	[CH2]C(C)CCc1cccc(C(C)=O)c1 + hydrogen atom, [H]	101.8
C-H	CC(=O)c1[c]c(CCC(C)C)ccc1 + hydrogen atom, [H]	111.5

### C=CCNC(=O)OCC(N)=O

bond	radicals formed	bond dissociation enthalpy (kcal/mol)
C-C	vinyl radical, [CH]=C + [CH2]NC(=O)OCC(N)=O	94.8
C-N	allyl radical, [CH2]C=C + [NH]C(=O)OCC(N)=O	82.4
C-N	C=CC[NH] + NC(=O)CO[C]=O	103.5
C-O	C=CCN[C]=O + NC(=O)C[O]	98.2
C-O	C=CCNC([O])=O + [CH2]C(N)=O	85.7
C-C	[CH2]OC(=O)NCC=C + N[C]=O	86.5
C-N	C=CCNC(=O)OC[C]=O + amino radical, [NH2]	100.2
C-H	[CH]=CCNC(=O)OCC(N)=O + hydrogen atom, [H]	111.8
C-H	C=[C]CNC(=O)OCC(N)=O + hydrogen atom, [H]	109.3
C-H	C=C[CH]NC(=O)OCC(N)=O + hydrogen atom, [H]	80.8
N-H	C=CC[N]C(=O)OCC(N)=O + hydrogen atom, [H]	109.1
C-H	C=CCNC(=O)O[CH]C(N)=O + hydrogen atom, [H]	93.2
N-H	C=CCNC(=O)OCC([NH])=O + hydrogen atom, [H]	113.1

### COC(O)(S)C[N+](=O)[O-]

bond	radicals formed	bond dissociation enthalpy (kcal/mol)
C-O	methyl radical, [CH3] + [O]C(O)(S)C[N+](=O)[O-]	84.8
C-O	methoxy radical, C[O] + O=[N+]([O-])C[C](O)S	85.4
C-O	CO[C](S)C[N+](=O)[O-] + hydroxyl radical, [OH]	95.2
C-S	CO[C](O)C[N+](=O)[O-] + sulfanyl radical, [SH]	71.0
C-C	CO[C](O)S + [CH2][N+](=O)[O-]	86.4
C-H	[CH2]OC(O)(S)C[N+](=O)[O-] + hydrogen atom, [H]	98.8
S-H	COC(O)([S])C[N+](=O)[O-] + hydrogen atom, [H]	89.7
C-H	COC(O)(S)[CH][N+](=O)[O-] + hydrogen atom, [H]	99.5
C-N	[CH2]C(O)(S)OC + O=[N+][O-]	62.3